**Enthalpies of isomers, calculated (gas phase, 298.15 K, machine-learned potential, ±0.9 kcal/mol)**

**C8H11F3OSSi**

| isomer | ΔH relative to the lowest isomer listed (kcal/mol) |
| --- | --- |
| C[Si](C)(C)c1ccc(OC(F)(F)F)s1 | 0.0 |
| C[Si](C)(C)c1csc(OC(F)(F)F)c1 | 2.1 |

**C15H16BrN3O2S**

| isomer | ΔH relative to the lowest isomer listed (kcal/mol) |
| --- | --- |
| N#Cc1cc(Br)c(CC[C@H]2CNCSC2)cc1C(=O)NC=O | 0.0 |
| C[C@H](C/C=N/c1ccnc(S(C)(=O)=O)n1)c1ccccc1Br | 22.3 |

**C17H19ClN2OS**

| isomer | ΔH relative to the lowest isomer listed (kcal/mol) |
| --- | --- |
| CC(C)(C)c1c(Cl)cccc1NC(=O)[C@H]1Cc2ncsc2C1 | 0.0 |
| O/N=C/c1ccc2c(N[C@H](Cl)[C@H]3CCCCS3)cccc2c1 | 20.6 |